## Electron affinities of radicals, computed (gas phase, 298.15 K, machine-learned potential, ±2 kJ/mol)

| radical | anion | electron affinity (kJ/mol) |
| --- | --- | --- |
| [O]CC(CO)C(F)(F)F | [O-]CC(CO)C(F)(F)F | 292.2 |